# Computed bonds broken and formed (gas phase, 298.15 K, bond dissociation enthalpies in kJ/mol, ±2 kJ/mol)

C#CC1CCN(S)CC1 + chloromethane (CCl) -> methane (C) + C#CC1CCN(S)CC1Cl: ΔH -23 kJ/mol
  broken: H-C in C#CC1CCN(S)CC1 425, C-Cl in chloromethane (CCl) 350
  formed: H-C in methane (C) 438, C-Cl in C#CC1CCN(S)CC1Cl 360

C#CC1CCN([N+](=O)[O-])CC1 + methane (C) -> propyne (C#CC) + O=[N+]([O-])N1CCCCC1: ΔH 13 kJ/mol
  broken: C-C in C#CC1CCN([N+](=O)[O-])CC1 517, C-H in methane (C) 438
  formed: C-C in propyne (C#CC) 528, C-H in O=[N+]([O-])N1CCCCC1 414